# Enthalpies of isomers, computed (gas phase, 298.15 K)

## C9H14OS (±0.2 kcal/mol)

{"isomer": "C=CC/C=C/[C@H](OC=C)SC", "delta_h_relative_to_the_lowest_isomer_listed_kcal_per_mol": 0.0}
{"isomer": "C=CC/C=C\\[C@H](OC=C)SC", "delta_h_relative_to_the_lowest_isomer_listed_kcal_per_mol": 1.9}

## C10H19NO (±0.5 kcal/mol)

{"isomer": "C1CC[C@H]2CCNCO[C@H]2CC1", "delta_h_relative_to_the_lowest_isomer_listed_kcal_per_mol": 0.0}
{"isomer": "C1CCN[C@H]2CCOC[C@@H]2CC1", "delta_h_relative_to_the_lowest_isomer_listed_kcal_per_mol": 3.2}
{"isomer": "C1COCC[C@H]2CNCC[C@H]2C1", "delta_h_relative_to_the_lowest_isomer_listed_kcal_per_mol": 4.3}
{"isomer": "C1CC[C@H]2CCOCC[C@H]2NC1", "delta_h_relative_to_the_lowest_isomer_listed_kcal_per_mol": 5.2}